Enthalpies of homolysis (calculated, isolated molecules, 298.15 K, some bonds left out, ±2 kJ/mol)

**CN(C)c1cc2ccc(C3CC3)cc2o1**

{"bond": "C-N", "radicals_formed": "methyl radical, [CH3] + C[N]c1cc2ccc(C3CC3)cc2o1", "enthalpy_of_homolysis_kj_per_mol": 256.8}
{"bond": "C-H", "radicals_formed": "[CH2]N(C)c1cc2ccc(C3CC3)cc2o1 + hydrogen atom, [H]", "enthalpy_of_homolysis_kj_per_mol": 384.7}
{"bond": "C-H", "radicals_formed": "CN(C)c1cc2ccc([C]3CC3)cc2o1 + hydrogen atom, [H]", "enthalpy_of_homolysis_kj_per_mol": 402.9}
{"bond": "C-N", "radicals_formed": "C[N]C + [c]1cc2ccc(C3CC3)cc2o1", "enthalpy_of_homolysis_kj_per_mol": 443.2}
{"bond": "C-H", "radicals_formed": "CN(C)c1cc2ccc(C3[CH]C3)cc2o1 + hydrogen atom, [H]", "enthalpy_of_homolysis_kj_per_mol": 451.5}
{"bond": "C-H", "radicals_formed": "CN(C)c1cc2c[c]c(C3CC3)cc2o1 + hydrogen atom, [H]", "enthalpy_of_homolysis_kj_per_mol": 470.4}
{"bond": "C-C", "radicals_formed": "CN(C)c1cc2cc[c]cc2o1 + [CH]1CC1", "enthalpy_of_homolysis_kj_per_mol": 470.8}
{"bond": "C-H", "radicals_formed": "CN(C)c1cc2[c]cc(C3CC3)cc2o1 + hydrogen atom, [H]", "enthalpy_of_homolysis_kj_per_mol": 473.5}
{"bond": "C-H", "radicals_formed": "CN(C)c1cc2ccc(C3CC3)[c]c2o1 + hydrogen atom, [H]", "enthalpy_of_homolysis_kj_per_mol": 478.5}
{"bond": "C-H", "radicals_formed": "CN(C)c1[c]c2ccc(C3CC3)cc2o1 + hydrogen atom, [H]", "enthalpy_of_homolysis_kj_per_mol": 503.9}

**C=C(O)CC#N**

{"bond": "C-H", "radicals_formed": "C=C(O)[CH]C#N + hydrogen atom, [H]", "enthalpy_of_homolysis_kj_per_mol": 350.0}
{"bond": "O-H", "radicals_formed": "C=C([O])CC#N + hydrogen atom, [H]", "enthalpy_of_homolysis_kj_per_mol": 357.4}
{"bond": "C-C", "radicals_formed": "C=[C]O + [CH2]C#N", "enthalpy_of_homolysis_kj_per_mol": 394.0}
{"bond": "C-C", "radicals_formed": "[CH2]C(=C)O + [C]#N", "enthalpy_of_homolysis_kj_per_mol": 450.0}
{"bond": "C-O", "radicals_formed": "C=[C]CC#N + hydroxyl radical, [OH]", "enthalpy_of_homolysis_kj_per_mol": 463.8}
{"bond": "C-H", "radicals_formed": "[CH]=C(O)CC#N + hydrogen atom, [H]", "enthalpy_of_homolysis_kj_per_mol": 477.2}

**CC(=O)C1NC1Oc1ccccc1**

{"bond": "C-O", "radicals_formed": "CC(=O)C1[CH]N1 + phenoxy radical, [O]c1ccccc1", "enthalpy_of_homolysis_kj_per_mol": 313.2}
{"bond": "C-C", "radicals_formed": "methyl radical, [CH3] + O=[C]C1NC1Oc1ccccc1", "enthalpy_of_homolysis_kj_per_mol": 367.7}
{"bond": "C-C", "radicals_formed": "acetyl radical, C[C]=O + [CH]1NC1Oc1ccccc1", "enthalpy_of_homolysis_kj_per_mol": 383.0}
{"bond": "C-H", "radicals_formed": "[CH2]C(=O)C1NC1Oc1ccccc1 + hydrogen atom, [H]", "enthalpy_of_homolysis_kj_per_mol": 402.8}
{"bond": "N-H", "radicals_formed": "CC(=O)C1[N]C1Oc1ccccc1 + hydrogen atom, [H]", "enthalpy_of_homolysis_kj_per_mol": 420.2}
{"bond": "C-H", "radicals_formed": "CC(=O)[C]1NC1Oc1ccccc1 + hydrogen atom, [H]", "enthalpy_of_homolysis_kj_per_mol": 423.1}
{"bond": "C-H", "radicals_formed": "CC(=O)C1N[C]1Oc1ccccc1 + hydrogen atom, [H]", "enthalpy_of_homolysis_kj_per_mol": 430.3}
{"bond": "C-H", "radicals_formed": "CC(=O)C1NC1Oc1[c]cccc1 + hydrogen atom, [H]", "enthalpy_of_homolysis_kj_per_mol": 470.9}
{"bond": "C-H", "radicals_formed": "CC(=O)C1NC1Oc1c[c]ccc1 + hydrogen atom, [H]", "enthalpy_of_homolysis_kj_per_mol": 471.0}
{"bond": "C-H", "radicals_formed": "CC(=O)C1NC1Oc1cc[c]cc1 + hydrogen atom, [H]", "enthalpy_of_homolysis_kj_per_mol": 475.6}

**CP(C)C1C(=O)NC1S**

{"bond": "C-S", "radicals_formed": "CP(C)C1[CH]NC1=O + sulfanyl radical, [SH]", "enthalpy_of_homolysis_kj_per_mol": 308.2}
{"bond": "C-P", "radicals_formed": "methyl radical, [CH3] + C[P]C1C(=O)NC1S", "enthalpy_of_homolysis_kj_per_mol": 311.9}
{"bond": "C-P", "radicals_formed": "C[P]C + O=C1[CH]C(S)N1", "enthalpy_of_homolysis_kj_per_mol": 313.9}
{"bond": "S-H", "radicals_formed": "CP(C)C1C(=O)NC1[S] + hydrogen atom, [H]", "enthalpy_of_homolysis_kj_per_mol": 349.7}
{"bond": "C-H", "radicals_formed": "CP(C)[C]1C(=O)NC1S + hydrogen atom, [H]", "enthalpy_of_homolysis_kj_per_mol": 390.2}
{"bond": "C-H", "radicals_formed": "CP(C)C1[C](S)NC1=O + hydrogen atom, [H]", "enthalpy_of_homolysis_kj_per_mol": 393.9}
{"bond": "C-H", "radicals_formed": "[CH2]P(C)C1C(=O)NC1S + hydrogen atom, [H]", "enthalpy_of_homolysis_kj_per_mol": 413.1}
{"bond": "N-H", "radicals_formed": "CP(C)C1C(=O)[N]C1S + hydrogen atom, [H]", "enthalpy_of_homolysis_kj_per_mol": 446.0}

**CCc1cc(-c2ccccc2)n[nH]1**

{"bond": "C-C", "radicals_formed": "methyl radical, [CH3] + [CH2]c1cc(-c2ccccc2)n[nH]1", "enthalpy_of_homolysis_kj_per_mol": 323.2}
{"bond": "C-H", "radicals_formed": "C[CH]c1cc(-c2ccccc2)n[nH]1 + hydrogen atom, [H]", "enthalpy_of_homolysis_kj_per_mol": 364.3}
{"bond": "N-H", "radicals_formed": "CCC1=CC(c2ccccc2)=N[N]1 + hydrogen atom, [H]", "enthalpy_of_homolysis_kj_per_mol": 412.6}
{"bond": "C-H", "radicals_formed": "[CH2]Cc1cc(-c2ccccc2)n[nH]1 + hydrogen atom, [H]", "enthalpy_of_homolysis_kj_per_mol": 423.8}
{"bond": "C-C", "radicals_formed": "ethyl radical, [CH2]C + [c]1cc(-c2ccccc2)n[nH]1", "enthalpy_of_homolysis_kj_per_mol": 460.0}
{"bond": "C-H", "radicals_formed": "CCc1cc(-c2[c]cccc2)n[nH]1 + hydrogen atom, [H]", "enthalpy_of_homolysis_kj_per_mol": 469.6}
{"bond": "C-H", "radicals_formed": "CCc1cc(-c2c[c]ccc2)n[nH]1 + hydrogen atom, [H]", "enthalpy_of_homolysis_kj_per_mol": 470.3}
{"bond": "C-H", "radicals_formed": "CCc1cc(-c2cc[c]cc2)n[nH]1 + hydrogen atom, [H]", "enthalpy_of_homolysis_kj_per_mol": 472.1}
{"bond": "C-H", "radicals_formed": "CCc1[c]c(-c2ccccc2)n[nH]1 + hydrogen atom, [H]", "enthalpy_of_homolysis_kj_per_mol": 501.3}
{"bond": "C-C", "radicals_formed": "CCc1c[c]n[nH]1 + phenyl radical, [c]1ccccc1", "enthalpy_of_homolysis_kj_per_mol": 518.5}

**O=Cc1nc2ccc(Br)cc2[nH]1**

{"bond": "C-Br", "radicals_formed": "O=Cc1nc2cc[c]cc2[nH]1 + bromine atom, [Br]", "enthalpy_of_homolysis_kj_per_mol": 342.8}
{"bond": "C-H", "radicals_formed": "O=[C]c1nc2ccc(Br)cc2[nH]1 + hydrogen atom, [H]", "enthalpy_of_homolysis_kj_per_mol": 396.5}
{"bond": "C-C", "radicals_formed": "formyl radical, [CH]=O + Brc1ccc2n[c][nH]c2c1", "enthalpy_of_homolysis_kj_per_mol": 434.1}
{"bond": "N-H", "radicals_formed": "O=CC1=Nc2ccc(Br)cc2[N]1 + hydrogen atom, [H]", "enthalpy_of_homolysis_kj_per_mol": 436.4}
{"bond": "C-H", "radicals_formed": "O=Cc1nc2c[c]c(Br)cc2[nH]1 + hydrogen atom, [H]", "enthalpy_of_homolysis_kj_per_mol": 479.0}
{"bond": "C-H", "radicals_formed": "O=Cc1nc2[c]cc(Br)cc2[nH]1 + hydrogen atom, [H]", "enthalpy_of_homolysis_kj_per_mol": 481.4}
{"bond": "C-H", "radicals_formed": "O=Cc1nc2ccc(Br)[c]c2[nH]1 + hydrogen atom, [H]", "enthalpy_of_homolysis_kj_per_mol": 481.9}

**COC1CCC2SCOC2(NC(=O)c2ccc3ccsc3c2)CC1**

{"bond": "C-O", "radicals_formed": "methyl radical, [CH3] + [O]C1CCC2SCOC2(NC(=O)c2ccc3ccsc3c2)CC1", "enthalpy_of_homolysis_kj_per_mol": 348.3}
{"bond": "C-O", "radicals_formed": "methoxy radical, C[O] + O=C(NC12CC[CH]CCC1SCO2)c1ccc2ccsc2c1", "enthalpy_of_homolysis_kj_per_mol": 353.9}
{"bond": "C-H", "radicals_formed": "COC1CC[C]2SCOC2(NC(=O)c2ccc3ccsc3c2)CC1 + hydrogen atom, [H]", "enthalpy_of_homolysis_kj_per_mol": 374.6}
{"bond": "C-N", "radicals_formed": "COC1CC[C]2OCSC2CC1 + [NH]C(=O)c1ccc2ccsc2c1", "enthalpy_of_homolysis_kj_per_mol": 382.3}
{"bond": "C-H", "radicals_formed": "COC1CCC2S[CH]OC2(NC(=O)c2ccc3ccsc3c2)CC1 + hydrogen atom, [H]", "enthalpy_of_homolysis_kj_per_mol": 382.9}
{"bond": "C-H", "radicals_formed": "CO[C]1CCC2SCOC2(NC(=O)c2ccc3ccsc3c2)CC1 + hydrogen atom, [H]", "enthalpy_of_homolysis_kj_per_mol": 386.9}
{"bond": "C-H", "radicals_formed": "[CH2]OC1CCC2SCOC2(NC(=O)c2ccc3ccsc3c2)CC1 + hydrogen atom, [H]", "enthalpy_of_homolysis_kj_per_mol": 399.8}
{"bond": "C-N", "radicals_formed": "COC1CCC2SCOC2([NH])CC1 + O=[C]c1ccc2ccsc2c1", "enthalpy_of_homolysis_kj_per_mol": 399.8}
{"bond": "C-H", "radicals_formed": "COC1[CH]CC2(NC(=O)c3ccc4ccsc4c3)OCSC2CC1 + hydrogen atom, [H]", "enthalpy_of_homolysis_kj_per_mol": 404.5}
{"bond": "C-H", "radicals_formed": "COC1C[CH]C2SCOC2(NC(=O)c2ccc3ccsc3c2)CC1 + hydrogen atom, [H]", "enthalpy_of_homolysis_kj_per_mol": 408.8}
{"bond": "C-H", "radicals_formed": "COC1C[CH]C2(NC(=O)c3ccc4ccsc4c3)OCSC2CC1 + hydrogen atom, [H]", "enthalpy_of_homolysis_kj_per_mol": 410.4}
{"bond": "C-H", "radicals_formed": "COC1[CH]CC2SCOC2(NC(=O)c2ccc3ccsc3c2)CC1 + hydrogen atom, [H]", "enthalpy_of_homolysis_kj_per_mol": 417.2}
{"bond": "C-C", "radicals_formed": "COC1CCC2SCOC2(N[C]=O)CC1 + [c]1ccc2ccsc2c1", "enthalpy_of_homolysis_kj_per_mol": 421.3}
{"bond": "N-H", "radicals_formed": "COC1CCC2SCOC2([N]C(=O)c2ccc3ccsc3c2)CC1 + hydrogen atom, [H]", "enthalpy_of_homolysis_kj_per_mol": 439.9}
{"bond": "C-H", "radicals_formed": "COC1CCC2SCOC2(NC(=O)c2[c]c3sccc3cc2)CC1 + hydrogen atom, [H]", "enthalpy_of_homolysis_kj_per_mol": 466.3}
{"bond": "C-H", "radicals_formed": "COC1CCC2SCOC2(NC(=O)c2[c]cc3ccsc3c2)CC1 + hydrogen atom, [H]", "enthalpy_of_homolysis_kj_per_mol": 467.7}
{"bond": "C-H", "radicals_formed": "COC1CCC2SCOC2(NC(=O)c2c[c]c3ccsc3c2)CC1 + hydrogen atom, [H]", "enthalpy_of_homolysis_kj_per_mol": 472.9}
{"bond": "C-H", "radicals_formed": "COC1CCC2SCOC2(NC(=O)c2ccc3[c]csc3c2)CC1 + hydrogen atom, [H]", "enthalpy_of_homolysis_kj_per_mol": 485.1}
{"bond": "C-H", "radicals_formed": "COC1CCC2SCOC2(NC(=O)c2ccc3c[c]sc3c2)CC1 + hydrogen atom, [H]", "enthalpy_of_homolysis_kj_per_mol": 489.9}

**NC(CO)C(=O)NCS**

{"bond": "C-S", "radicals_formed": "[CH2]NC(=O)C(N)CO + sulfanyl radical, [SH]", "enthalpy_of_homolysis_kj_per_mol": 285.5}
{"bond": "C-C", "radicals_formed": "N[CH]C(=O)NCS + [CH2]O", "enthalpy_of_homolysis_kj_per_mol": 321.2}
{"bond": "C-N", "radicals_formed": "amino radical, [NH2] + O=C([CH]CO)NCS", "enthalpy_of_homolysis_kj_per_mol": 354.5}
{"bond": "C-C", "radicals_formed": "N[CH]CO + O=[C]NCS", "enthalpy_of_homolysis_kj_per_mol": 359.5}
{"bond": "C-H", "radicals_formed": "N[C](CO)C(=O)NCS + hydrogen atom, [H]", "enthalpy_of_homolysis_kj_per_mol": 361.3}
{"bond": "S-H", "radicals_formed": "NC(CO)C(=O)NC[S] + hydrogen atom, [H]", "enthalpy_of_homolysis_kj_per_mol": 369.8}
{"bond": "C-H", "radicals_formed": "NC(CO)C(=O)N[CH]S + hydrogen atom, [H]", "enthalpy_of_homolysis_kj_per_mol": 383.3}
{"bond": "C-H", "radicals_formed": "NC([CH]O)C(=O)NCS + hydrogen atom, [H]", "enthalpy_of_homolysis_kj_per_mol": 391.2}
{"bond": "C-N", "radicals_formed": "[NH]C(=O)C(N)CO + [CH2]S", "enthalpy_of_homolysis_kj_per_mol": 391.3}
{"bond": "C-O", "radicals_formed": "[CH2]C(N)C(=O)NCS + hydroxyl radical, [OH]", "enthalpy_of_homolysis_kj_per_mol": 407.8}
{"bond": "C-N", "radicals_formed": "NC([C]=O)CO + [NH]CS", "enthalpy_of_homolysis_kj_per_mol": 416.7}
{"bond": "N-H", "radicals_formed": "[NH]C(CO)C(=O)NCS + hydrogen atom, [H]", "enthalpy_of_homolysis_kj_per_mol": 423.6}
{"bond": "O-H", "radicals_formed": "NC(C[O])C(=O)NCS + hydrogen atom, [H]", "enthalpy_of_homolysis_kj_per_mol": 446.9}
{"bond": "N-H", "radicals_formed": "NC(CO)C(=O)[N]CS + hydrogen atom, [H]", "enthalpy_of_homolysis_kj_per_mol": 465.0}